Computed geometry and vibrations (isolated molecules, Å, at the energy minimum):

**C=COCC(=C)C(=O)OC, C7H10O3**

20
C=COCC(=C)C(=O)OC
C -1.34 -0.08 1.47
O -0.37 -0.67 -1.91
C 3.37 1.47 0.74
C -1.05 -0.65 -0.91
O -2.31 -1.12 -0.87
H -2.76 -0.87 -2.88
H -0.96 0.32 2.40
C -2.78 -1.64 -2.12
H 2.62 1.77 2.70
H 4.33 1.90 0.99
H 3.22 1.11 -0.27
H 1.51 -0.41 0.04
H -3.79 -1.97 -1.93
H -2.35 -0.47 1.44
C -0.58 -0.11 0.38
C 2.44 1.40 1.70
O 1.19 0.90 1.60
H 0.92 1.18 -0.43
C 0.83 0.40 0.33
H -2.16 -2.47 -2.44

Harmonic vibrations (cm^-1): 46, 70, 96, 107, 143, 166, 234, 253, 296, 337, 366, 388, 512, 602, 660, 697, 716, 839, 840, 868, 953, 977, 986, 990, 1032, 1056, 1059, 1186, 1189, 1226, 1256, 1268, 1351, 1362, 1430, 1443, 1456, 1485, 1497, 1505, 1508, 1678, 1695, 1770, 3023, 3062, 3067, 3149, 3175, 3182, 3182, 3210, 3275, 3277
Zero-point energy: 101.8 kcal/mol
Entropy at 298.15 K (vibrations below 60 cm^-1 counted as 60): 432.5 J/(mol K)
Rotational constants (GHz): 3.617, 0.614, 0.529

**C=COCC(=C)C(C)=O, C7H10O2**

19
C=COCC(=C)C(C)=O
H 0.09 -2.06 -1.13
H -3.72 2.13 -1.59
O 1.28 1.18 1.66
C 1.50 0.08 1.19
C -2.83 1.71 -1.16
H 3.35 -0.95 0.80
C -2.44 0.50 -1.58
C -0.56 0.42 -0.19
C 2.70 -0.73 1.64
H -2.29 2.29 -0.43
H 1.61 -2.30 -0.10
C 0.59 -0.48 0.16
H -3.00 -0.06 -2.32
H -1.15 0.64 0.70
H 3.24 -0.16 2.39
O -1.36 -0.21 -1.17
C 0.78 -1.68 -0.39
H -0.17 1.37 -0.56
H 2.38 -1.68 2.07

Harmonic vibrations (cm^-1): 57, 72, 109, 123, 153, 252, 276, 300, 342, 369, 497, 582, 589, 605, 714, 734, 790, 839, 938, 966, 973, 989, 1006, 1040, 1051, 1063, 1155, 1253, 1266, 1333, 1359, 1399, 1431, 1446, 1456, 1482, 1488, 1503, 1677, 1691, 1731, 3027, 3053, 3066, 3126, 3167, 3170, 3182, 3210, 3264, 3277
Zero-point energy: 98.1 kcal/mol
Entropy at 298.15 K (vibrations below 60 cm^-1 counted as 60): 411.5 J/(mol K)
Rotational constants (GHz): 3.762, 0.847, 0.698

**C=COCC(=C)C(C)C, C8H14O**

23
C=COCC(=C)C(C)C
H 1.62 -2.56 0.19
C -0.90 -2.69 -0.12
C -1.34 -0.59 -1.40
H -1.38 -0.79 0.71
C 1.69 -1.48 0.26
H -1.94 -2.98 -0.24
H -0.73 -0.88 -2.26
C -0.78 -1.18 -0.11
O -0.14 1.35 1.08
C 0.63 -0.69 0.13
H 0.68 1.25 -0.80
H 0.62 4.61 0.84
H -2.36 -0.95 -1.57
C 0.72 3.56 0.61
H -0.34 -3.12 -0.96
H 1.49 3.26 -0.08
C -0.10 2.70 1.22
H -0.86 3.03 1.91
H -0.53 -3.13 0.80
C 0.82 0.80 0.19
H 2.67 -1.07 0.45
H 1.83 1.04 0.53
H -1.39 0.50 -1.37

Harmonic vibrations (cm^-1): 47, 68, 91, 156, 218, 240, 253, 287, 307, 353, 391, 446, 499, 586, 642, 713, 718, 775, 831, 918, 928, 932, 974, 981, 986, 990, 1033, 1048, 1121, 1153, 1193, 1244, 1264, 1287, 1344, 1350, 1382, 1402, 1410, 1419, 1448, 1464, 1498, 1499, 1510, 1516, 1527, 1678, 1700, 3008, 3031, 3032, 3038, 3062, 3105, 3110, 3117, 3120, 3153, 3182, 3206, 3243, 3276
Zero-point energy: 128.0 kcal/mol
Entropy at 298.15 K (vibrations below 60 cm^-1 counted as 60): 418.4 J/(mol K)
Rotational constants (GHz): 3.054, 0.880, 0.774

**C=COCC(=C)[C@H]1CO1, C7H10O2**

19
C=COCC(=C)[C@H]1CO1
H -1.27 0.68 2.01
H -1.40 1.89 -0.43
H 0.15 1.98 -2.39
C 1.80 0.38 1.10
C -1.03 -0.20 0.08
H 3.05 -1.17 0.49
O 0.63 0.95 1.46
H -0.31 -0.82 2.01
C 2.03 -0.88 0.72
C -1.06 0.95 -0.85
C -0.15 1.01 -2.00
H -1.41 -2.24 0.42
H -1.89 -1.58 -1.25
H 2.60 1.10 1.17
C -0.52 0.10 1.46
H 0.53 0.19 -2.16
C -1.47 -1.41 -0.27
O -1.53 0.69 -2.17
H 1.26 -1.62 0.61

Harmonic vibrations (cm^-1): 48, 70, 129, 142, 224, 243, 297, 354, 399, 509, 581, 666, 715, 744, 774, 838, 880, 902, 923, 940, 974, 993, 1030, 1041, 1060, 1102, 1158, 1173, 1235, 1279, 1283, 1305, 1354, 1384, 1436, 1445, 1458, 1502, 1527, 1680, 1705, 3041, 3098, 3113, 3128, 3149, 3182, 3206, 3214, 3247, 3279
Zero-point energy: 98.9 kcal/mol
Entropy at 298.15 K (vibrations below 60 cm^-1 counted as 60): 396.7 J/(mol K)
Rotational constants (GHz): 2.557, 1.189, 1.078

**C=COCC(=C)CC, C7H12O**

20
C=COCC(=C)CC
H 0.50 -2.56 -2.12
H -1.66 -0.71 -0.95
O 0.22 0.07 1.57
H -1.24 -2.83 -2.17
H -0.54 -1.49 -3.07
H 2.03 0.99 -1.48
C 0.34 -0.06 -0.79
C 1.34 0.17 -1.64
C 0.14 0.85 0.38
C -0.66 -1.16 -0.93
H -0.63 -1.76 -0.02
H 0.08 0.08 3.57
H 1.50 -0.44 -2.52
C 0.00 0.75 2.73
C -0.26 2.04 2.88
C -0.47 -2.06 -2.14
H -0.85 1.32 0.34
H -0.41 2.42 3.88
H -0.34 2.74 2.06
H 0.90 1.64 0.41

Harmonic vibrations (cm^-1): 63, 68, 89, 175, 239, 258, 271, 306, 414, 474, 542, 618, 710, 718, 808, 810, 830, 930, 971, 984, 990, 1024, 1032, 1044, 1108, 1119, 1243, 1254, 1287, 1302, 1350, 1393, 1414, 1419, 1449, 1462, 1486, 1508, 1512, 1519, 1678, 1708, 2999, 3020, 3042, 3062, 3065, 3116, 3121, 3153, 3181, 3205, 3242, 3275
Zero-point energy: 110.2 kcal/mol
Entropy at 298.15 K (vibrations below 60 cm^-1 counted as 60): 396.7 J/(mol K)
Rotational constants (GHz): 4.898, 0.962, 0.862

**C=COCC(=C)CCl, C6H9ClO**

17
C=COCC(=C)CCl
H -1.88 -2.50 -0.40
H 0.51 0.62 1.27
O -0.25 0.98 -0.62
C -1.13 -1.76 -0.65
H 2.29 1.72 0.19
C 1.77 2.31 -0.54
H -0.82 -0.76 2.65
H 1.25 -0.31 -0.05
C 0.31 0.09 0.34
H 2.26 3.18 -0.94
H 0.04 2.63 -1.72
C -1.13 -1.32 1.78
H -1.81 -2.14 1.93
C -0.68 -1.01 0.56
H -1.51 -1.08 -1.41
Cl 0.24 -2.64 -1.41
C 0.54 2.02 -0.99

Harmonic vibrations (cm^-1): 41, 61, 116, 163, 201, 258, 274, 413, 455, 557, 606, 688, 713, 782, 833, 876, 930, 946, 984, 988, 1004, 1035, 1057, 1187, 1243, 1262, 1291, 1340, 1356, 1407, 1448, 1461, 1491, 1512, 1681, 1711, 3021, 3073, 3102, 3150, 3168, 3183, 3210, 3241, 3277
Zero-point energy: 86.9 kcal/mol
Entropy at 298.15 K (vibrations below 60 cm^-1 counted as 60): 396.6 J/(mol K)
Rotational constants (GHz): 2.430, 0.991, 0.794